Reaction enthalpies from bond strengths (computed, isolated molecules, 298.15 K, bond dissociation enthalpies in kcal/mol, ±0.7 kcal/mol)

N#Cc1cc2ccc(-c3ccccc3)cc2o1 + ClCl (chlorine) -> Cl (hydrogen chloride) + N#Cc1cc2c(Cl)cc(-c3ccccc3)cc2o1
Broken: H-C in N#Cc1cc2ccc(-c3ccccc3)cc2o1 113.9, Cl-Cl in ClCl (chlorine) 57.8
Formed: H-Cl in Cl (hydrogen chloride) 103.0, C-Cl in N#Cc1cc2c(Cl)cc(-c3ccccc3)cc2o1 97.6
ΔH = 171.7 - 200.6 = -28.9 kcal/mol